# Computed geometry (isolated molecules, Å, at the energy minimum)

## COC(=O)N1CC[C@H](OC(C)=O)CC1=O, C9H13NO5

Rotational constants (GHz): 1.352, 0.315, 0.299

28
COC(=O)N1CC[C@H](OC(C)=O)CC1=O
H 1.3979 2.1909 0.6199
H -1.5007 2.3959 4.2567
C -0.9860 2.2266 2.2050
O -0.4690 3.3074 2.0915
C 0.9070 1.5802 -0.1354
O 0.6469 -2.6512 -2.0795
C 1.1227 -2.0097 -1.0209
O 2.0252 -2.4026 -0.3232
H 0.7182 -4.3452 -3.1553
C -1.5627 1.6578 3.4656
H -0.8455 2.8398 -0.2210
H -2.5962 1.3640 3.2987
C 1.2214 -3.9466 -2.2827
H 1.2677 1.9009 -1.1145
H 1.0444 -4.5768 -1.4156
C -1.2630 0.9284 -1.1315
O -1.5941 -1.3943 -1.4770
C 1.2467 0.1233 0.0948
N 0.5218 -0.7580 -0.8369
H 1.0144 -0.1659 1.1203
H 2.3069 -0.0520 -0.0562
H -1.0284 1.3324 -2.1191
H 2.2909 -3.8642 -2.4554
C -0.5918 1.7902 -0.0883
H -1.0078 0.7641 3.7449
O -1.1178 1.3547 1.1827
H -2.3431 0.9332 -1.0152
C -0.8261 -0.5234 -1.1524

## CC(C)CN(N)c1nnnc(F)c1Cl, C7H11ClFN5

Rotational constants (GHz): 0.855, 0.494, 0.382

25
CC(C)CN(N)c1nnnc(F)c1Cl
C 0.6388 -1.8398 -1.0690
C 1.1481 2.6684 -0.2048
C -1.1678 1.7416 0.1343
H 1.1296 3.1957 0.7507
N -1.3586 -2.2606 0.1448
H -1.5508 2.4274 -0.6204
C -0.1802 -1.5963 0.0481
C 0.0867 -2.6870 -2.0031
N 0.1229 -0.7732 1.0900
C 0.8692 0.4784 0.9219
H -0.6557 -1.6301 2.6816
H -1.7955 0.8500 0.1140
F 0.7603 -2.9658 -3.1008
C 0.2932 1.4099 -0.1403
H 0.7755 3.3490 -0.9691
H 2.1858 2.4314 -0.4406
H -1.7179 -0.7617 1.8380
H 1.9124 0.2622 0.7079
N -1.7768 -3.0765 -0.7881
N -0.7667 -0.7490 2.1930
Cl 2.2366 -1.2644 -1.2979
H 0.8178 0.9550 1.8979
H -1.2801 2.2126 1.1120
H 0.3576 0.9076 -1.1103
N -1.0846 -3.2849 -1.8898

## C#C[C@]12C[C@H](C(F)(F)F)[C@H]1CSCS2, C9H9F3S2

Rotational constants (GHz): 0.780, 0.428, 0.347

23
C#C[C@]12C[C@H](C(F)(F)F)[C@H]1CSCS2
S -2.7882 0.2267 -0.1106
F 0.3108 3.0479 -1.4179
H 1.4982 -1.2019 -1.7746
C 0.3821 -0.9627 0.1806
C -1.3959 0.9855 0.7471
H -1.4983 2.0600 0.5953
H -0.2897 0.5592 -1.8790
H 1.7193 -2.4537 3.3130
C 1.3715 -0.5221 -0.9372
C 1.1750 2.0231 -1.4631
C -0.0227 0.5409 0.2916
H 0.7118 0.9810 0.9709
C -2.3510 -1.4821 0.2370
S -0.8627 -2.0277 -0.6169
C 0.4944 0.7290 -1.1438
F 2.1623 2.3091 -0.6018
F 1.7154 2.0077 -2.6865
H -1.5001 0.7898 1.8159
H -2.2527 -1.6379 1.3118
C 1.3363 -2.0313 2.4173
C 0.9070 -1.5680 1.3895
H -3.1589 -2.1090 -0.1339
H 2.3362 -0.2637 -0.5046

## C#C[C@]12C[C@H](C(F)(F)F)[C@@H]1CSCS2, C9H9F3S2

Rotational constants (GHz): 0.964, 0.406, 0.366

23
C#C[C@]12C[C@H](C(F)(F)F)[C@@H]1CSCS2
C 1.1400 0.9670 -0.6762
C 1.9564 1.8257 -0.4523
F -2.1567 1.0241 2.1811
F -0.8034 2.1925 0.9850
C 0.3788 -0.9369 1.4626
H -1.6885 -0.2150 -2.1106
H 0.9129 -0.0305 1.7439
H -2.6731 -0.3176 0.1003
H 2.8087 -2.6058 -0.9076
C -1.1934 0.4442 -1.4016
H 2.6551 2.6003 -0.2535
C 2.2122 -1.7586 -0.5749
C -1.8779 1.4056 0.9245
H 2.8625 -0.8959 -0.4471
H -1.2009 1.4656 -1.7705
H -0.8392 -1.7138 -0.0701
F -2.8992 2.1662 0.5049
C -0.4992 -0.7319 0.2595
S 1.0504 -1.3911 -1.9252
H -0.1666 -1.3134 2.3266
S 1.5424 -2.2790 1.0314
C -1.7184 0.2008 0.0428
C 0.1969 -0.1023 -0.9728

## C[C@H](O)[Si](C)(C)c1csnc1NC(=O)N[C@H]1COC[C@H]2CCC[C@@H]21, C16H27N3O3SSi

Rotational constants (GHz): 0.378, 0.098, 0.093

51
C[C@H](O)[Si](C)(C)c1csnc1NC(=O)N[C@H]1COC[C@H]2CCC[C@@H]21
C -0.6593 -3.0489 2.1998
H -0.2121 -3.8803 5.4012
H -3.0515 1.0545 -2.2936
C 0.0361 0.7933 -3.2790
C -1.0064 2.8153 -5.2740
H 0.5991 4.8002 -1.4633
H 0.8492 4.3847 -3.1568
H -1.1930 2.0482 -6.0267
C -0.3879 -3.0964 4.6658
C 0.2907 0.0955 0.4558
C 0.3374 -2.0083 2.6880
H -1.3873 -2.6457 1.4978
H -3.6961 2.2454 -3.4215
H -0.1267 -3.8596 1.6958
C 2.4155 -0.6834 2.6063
C 0.8860 -2.6427 3.9606
H -1.7125 3.6269 -5.4557
H 1.1444 3.1758 -1.9010
O 2.8767 -1.3187 3.7864
H 1.2598 -0.7781 4.9645
N 1.3118 -0.8532 -2.1821
O -0.1770 0.6993 1.4103
H 1.4746 -3.5240 3.6779
H -3.1568 0.6692 -4.0152
S 1.7014 -1.0607 -3.7692
H -0.6081 1.3738 -0.8060
C 0.6984 0.1937 -4.3198
C 1.8132 -1.6770 4.6613
H 3.3019 -0.4321 2.0267
H -1.5728 4.3945 -2.6077
H -2.3140 -3.1538 3.6292
H -1.4105 -4.6461 3.4970
N 1.0953 -0.9835 0.5354
O -1.4338 3.0434 -1.0426
C -2.9456 1.4633 -3.2983
H 1.8745 0.2366 2.8500
N -0.0333 0.5358 -0.8328
C -0.9499 3.5435 -2.3042
H 2.2844 -2.1113 5.5415
H 1.4420 -1.3592 -0.3364
C 0.4956 3.9996 -2.1995
H -1.1897 3.6545 -0.3418
Si -1.2323 2.1417 -3.5495
H 2.0551 -2.4926 1.5213
C 0.4469 0.1376 -2.0586
H 0.0006 3.2038 -5.4297
C -1.3121 -3.5618 3.5084
H -0.2067 -1.1021 2.9704
C 1.4898 -1.5975 1.7936
H 0.6289 0.4353 -5.3691
H -0.8338 -2.2480 5.1893

## C[C@H](O)[Si](C)(C)c1csnc1NC(=O)N[C@H]1COC[C@@H]2CCC[C@H]21, C16H27N3O3SSi

Rotational constants (GHz): 0.401, 0.101, 0.095

51
C[C@H](O)[Si](C)(C)c1csnc1NC(=O)N[C@H]1COC[C@@H]2CCC[C@H]21
H 2.5808 0.0915 3.3185
H -4.5770 -2.6249 -2.3404
C -1.8045 -2.7335 -0.5518
H 0.9542 3.2677 4.1104
H 2.2660 2.3646 4.8733
H 3.1339 5.0000 1.8951
C 0.1318 0.8878 0.8961
C 0.8993 2.0155 1.3576
H -2.3063 -3.6786 -2.3827
Si 2.6975 2.1132 1.8573
H 4.7953 2.6246 0.6327
C -1.8316 -2.7365 -2.0767
C -0.5419 -2.5608 -2.8671
C -2.5236 -1.7274 -4.1076
C 2.8700 3.4958 3.1403
H -1.2708 -3.6029 -0.1688
C 2.0107 3.2999 4.3742
N -1.1564 -1.5558 -0.0131
C -2.7027 -1.6000 -2.6005
H 0.0622 -1.7799 -2.4035
N 0.6851 -0.3716 0.7921
H 1.6373 -0.4858 1.0892
H -4.7246 -0.8556 -2.2822
H -3.7100 -3.7148 -0.3894
N -1.1264 1.1121 0.5708
H -1.6573 -0.6779 0.0488
H 3.6451 1.7775 -0.4002
H -3.1629 -2.5304 -4.4823
H 3.5420 -0.2489 1.8739
S -1.4775 2.7047 0.8002
H 4.2238 0.7084 3.1693
H -0.9112 -2.9071 -5.0020
C -4.0900 -1.6968 -2.0095
O 2.4996 4.7752 2.5791
O -4.0079 -1.6790 -0.5868
H 2.1647 4.1192 5.0753
H 0.3381 4.1230 1.6311
C 3.3017 0.5135 2.6177
H -2.7846 -0.8203 -4.6508
C -1.0289 -2.1109 -4.2688
C 0.1407 -1.5814 0.3432
H 0.0648 -3.4638 -2.8967
C 3.7391 2.5452 0.3692
H -3.3069 -2.6875 1.0063
C 0.0761 3.1161 1.3425
H 3.9202 3.5376 3.4591
H -0.4471 -1.2630 -4.6262
H 3.4225 3.4889 -0.0776
C -3.2553 -2.7666 -0.0775
H -2.2598 -0.6542 -2.2678
O 0.8625 -2.5659 0.3068